## Computed vibrations (isolated molecules, harmonic)

### CC(=O)C[C@H]1CC=CC(=O)C1, C9H12O2

Frequencies (harmonic, cm-1): 32, 61, 97, 103, 122, 183, 266, 299, 308, 387, 465, 472, 476, 498, 586, 619, 724, 747, 807, 823, 869, 897, 932, 960, 983, 1009, 1011, 1082, 1110, 1127, 1164, 1182, 1188, 1225, 1276, 1287, 1293, 1340, 1364, 1387, 1400, 1416, 1424, 1453, 1465, 1474, 1484, 1487, 1667, 1744, 1774, 2993, 3009, 3015, 3043, 3045, 3058, 3098, 3101, 3114, 3164, 3164, 3199
Zero-point energy: 506 kJ/mol
Entropy at 298.15 K (vibrations below 60 cm^-1 counted as 60): 435.8 J/(mol K)
Rotational constants (GHz): 2.598, 0.572, 0.505

### CC(=O)N[C@H]1CC=CC(=O)C1, C8H11NO2

Frequencies (harmonic, cm-1): 42, 55, 68, 80, 148, 200, 302, 308, 362, 373, 425, 477, 497, 568, 588, 623, 653, 744, 761, 857, 887, 938, 951, 988, 1003, 1010, 1025, 1061, 1085, 1109, 1148, 1198, 1260, 1270, 1282, 1317, 1366, 1384, 1393, 1410, 1428, 1463, 1479, 1480, 1495, 1549, 1666, 1740, 1743, 3026, 3046, 3058, 3085, 3102, 3118, 3140, 3153, 3164, 3199, 3643
Zero-point energy: 478 kJ/mol
Entropy at 298.15 K (vibrations below 60 cm^-1 counted as 60): 435.3 J/(mol K)
Rotational constants (GHz): 1.946, 0.735, 0.654

### CC(=O)O[C@H]1CC=CC(=O)C1, C8H10O3

Frequencies (harmonic, cm-1): 48, 63, 88, 104, 113, 220, 287, 307, 337, 423, 464, 496, 509, 595, 614, 648, 731, 754, 834, 902, 920, 954, 988, 1003, 1012, 1068, 1074, 1086, 1131, 1159, 1198, 1262, 1277, 1282, 1306, 1344, 1391, 1404, 1416, 1423, 1470, 1480, 1488, 1490, 1666, 1748, 1800, 3025, 3038, 3067, 3079, 3107, 3129, 3142, 3173, 3183, 3204
Zero-point energy: 446 kJ/mol
Entropy at 298.15 K (vibrations below 60 cm^-1 counted as 60): 429.7 J/(mol K)
Rotational constants (GHz): 2.568, 0.616, 0.539

### CC(C)[C@H]1CC=CC(=O)C1, C9H14O

Frequencies (harmonic, cm-1): 50, 94, 111, 172, 230, 244, 300, 334, 342, 389, 448, 460, 472, 519, 604, 701, 746, 829, 885, 895, 924, 930, 963, 974, 983, 1010, 1070, 1100, 1141, 1155, 1166, 1199, 1204, 1255, 1288, 1294, 1322, 1354, 1364, 1376, 1404, 1407, 1422, 1426, 1464, 1480, 1494, 1506, 1512, 1525, 1672, 1742, 2988, 2998, 3007, 3017, 3030, 3034, 3084, 3101, 3107, 3122, 3124, 3135, 3160, 3200
Zero-point energy: 557 kJ/mol
Entropy at 298.15 K (vibrations below 60 cm^-1 counted as 60): 411.9 J/(mol K)
Rotational constants (GHz): 2.317, 0.903, 0.680

### C[C@H]1CC=CC(=O)C1, C7H10O

Frequencies (harmonic, cm-1): 100, 156, 242, 280, 309, 390, 431, 466, 498, 594, 698, 746, 839, 887, 895, 940, 973, 1002, 1012, 1091, 1118, 1140, 1166, 1211, 1268, 1284, 1307, 1336, 1383, 1402, 1416, 1423, 1463, 1481, 1505, 1506, 1666, 1743, 2999, 3009, 3024, 3030, 3068, 3103, 3106, 3114, 3162, 3199
Zero-point energy: 408 kJ/mol
Entropy at 298.15 K (vibrations below 60 cm^-1 counted as 60): 354.0 J/(mol K)
Rotational constants (GHz): 3.393, 1.770, 1.220

### CO[C@H]1CC=CC(=O)C1, C7H10O2

Frequencies (harmonic, cm-1): 73, 98, 126, 195, 266, 307, 364, 425, 458, 481, 514, 599, 705, 754, 848, 900, 930, 980, 1005, 1026, 1066, 1113, 1146, 1162, 1185, 1190, 1228, 1267, 1286, 1297, 1342, 1391, 1412, 1420, 1466, 1481, 1488, 1504, 1519, 1666, 1745, 2973, 3007, 3032, 3035, 3071, 3093, 3126, 3145, 3170, 3203
Zero-point energy: 420 kJ/mol
Entropy at 298.15 K (vibrations below 60 cm^-1 counted as 60): 383.3 J/(mol K)
Rotational constants (GHz): 2.776, 1.228, 0.893